**Computed tautomeric equilibria (isolated molecules, 298.15 K, ±0.02 eV)**

| tautomer A | tautomer B | ΔH (A to B) (eV) | ΔG (A to B) (eV) |
| --- | --- | --- | --- |
| O=C1CC(Br)CN1[N+](=O)[O-] | O=[N+]([O-])N1CC(Br)C=C1O | 0.509 | 0.532 |
| CC(=O)C=CN(C)Cc1ccccc1 | C=C(O)C=CN(C)Cc1ccccc1 | 0.608 | 0.647 |
| CC(CO)c1c[nH]cn1 | CC(CO)c1cnc[nH]1 | 0.052 | 0.037 |
| O=C1CCCCC1CO | OCC1CCCC=C1O | 0.484 | 0.483 |
| O=C1CCCCC1CO | OCC1=C(O)CCCC1 | 0.417 | 0.405 |
| O=CC(O)C(O)[N+](=O)[O-] | O=[N+]([O-])C(O)C(O)=CO | 0.234 | 0.226 |
| O=CC(O)C(O)[N+](=O)[O-] | O=[N+]([O-])C(O)=C(O)CO | 0.228 | 0.227 |
| O=CC(O)C(O)[N+](=O)[O-] | O=C(CO)C(O)=[N+]([O-])O | 0.181 | 0.189 |
| O=CC(O)C(O)[N+](=O)[O-] | O=C(CO)C(O)[N+](=O)[O-] | 0.005 | 0.000 |
| COCC(=O)C=CCBr | COC=C(O)C=CCBr | 0.147 | 0.141 |
| CC(=O)N=Cc1ccc(F)cc1 | C=C(O)N=Cc1ccc(F)cc1 | 0.628 | 0.661 |
| COC(=O)CNC(=O)CSC | COC(=O)CNC(O)=CSC | 0.860 | 0.851 |
| COC(=O)CNC(=O)CSC | COC(O)=CN=C(O)CSC | 1.569 | 1.572 |
| COC(=O)CNC(=O)CSC | COC(O)=CNC(O)=CSC | 1.979 | 1.957 |
| COC(=O)CNC(=O)CSC | COC(=O)CN=C(O)CSC | 0.608 | 0.626 |
| CC(C)(C)CC(=O)Nc1cncnc1C(=O)O | CC(C)(C)CC(O)=Nc1cncnc1C(=O)O | 0.707 | 0.704 |
| CC(C)(C)CC(=O)Nc1cncnc1C(=O)O | CC(C)(C)C=C(O)Nc1cncnc1C(=O)O | 1.166 | 1.156 |
| CC(C)(C)CC(=O)Nc1cncnc1C(=O)O | CC(C)(C)CC(=O)N=C1C=NC=NC1C(=O)O | 1.785 | 1.756 |
| CC(CC[N+](=O)[O-])N(C)C | CC(CC=[N+]([O-])O)N(C)C | 0.531 | 0.498 |
| CC(=O)c1ccnc(C2CO2)n1 | C=C(O)c1ccnc(C2CO2)n1 | 0.311 | 0.347 |
| C#CC1CC(=O)N(OC(C)=O)C1 | C#CC1C=C(O)N(OC(C)=O)C1 | 0.862 | 0.869 |
| C#CC1CC(=O)N(OC(C)=O)C1 | C#CC1CC(=O)N(OC(=C)O)C1 | 0.995 | 1.029 |
| C#CC1CC(=O)N(OC(C)=O)C1 | C#CC1C=C(O)N(OC(=C)O)C1 | 1.947 | 1.966 |